# Conformers (calculated, gas phase, atoms numbered as in the SMILES, hydrogens last, ±0.4 kJ/mol)

## C=CC[C@@H](O)[C@@H](O)[N+](=O)[O-]

conformer: shape, ΔE (kJ/mol)
- 1: C1-C2-C3-C4 115°; C2-C3-C4-O5 168°; C3-C4-O5-H17 64°; C3-C4-C6-O7 -172°; C4-C6-O7-H19 33°; hydrogen bond O5-H···O9 2.15 Å; hydrogen bond O7-H···O5 2.12 Å, 0.0
- 2: C1-C2-C3-C4 -104°; C2-C3-C4-O5 176°; C3-C4-O5-H17 62°; C3-C4-C6-O7 -170°; C4-C6-O7-H19 33°; hydrogen bond O5-H···O10 2.23 Å; hydrogen bond O7-H···O5 2.11 Å, 0.7
- 3: C1-C2-C3-C4 122°; C2-C3-C4-O5 65°; C3-C4-O5-H17 62°; C3-C4-C6-O7 -170°; C4-C6-O7-H19 32°; hydrogen bond O5-H···O10 2.22 Å; hydrogen bond O7-H···O5 2.11 Å, 2.0
- 4: C1-C2-C3-C4 94°; C2-C3-C4-O5 -47°; C3-C4-O5-H17 41°; C3-C4-C6-O7 -170°; C4-C6-O7-H19 38°; hydrogen bond O7-H···O5 2.09 Å, 2.2
- 5: C1-C2-C3-C4 -5°; C2-C3-C4-O5 67°; C3-C4-O5-H17 57°; C3-C4-C6-O7 -169°; C4-C6-O7-H19 32°; hydrogen bond O5-H···O9 2.27 Å; hydrogen bond O7-H···O5 2.08 Å, 5.1

## C#CCCC(O)(O)CCO

- 1: C2-C3-C4-C5 -64°; C3-C4-C5-O6 74°; C4-C5-O6-H16 -54°; C4-C5-O7-H17 -164°; C4-C5-C8-C9 -172°; hydrogen bond O7-H···O10 1.93 Å, 0.0
- 2: C2-C3-C4-C5 64°; C3-C4-C5-O6 47°; C4-C5-O6-H16 167°; C4-C5-O7-H17 54°; C4-C5-C8-C9 177°; hydrogen bond O6-H···O10 1.97 Å, 2.5
- 3: C2-C3-C4-C5 -63°; C3-C4-C5-O6 72°; C4-C5-O6-H16 -50°; C4-C5-O7-H17 177°; C4-C5-C8-C9 -174°; hydrogen bond O10-H···O6 1.98 Å, 4.4
- 4: C2-C3-C4-C5 177°; C3-C4-C5-O6 -60°; C4-C5-O6-H16 164°; C4-C5-O7-H17 66°; C4-C5-C8-C9 172°; hydrogen bond O6-H···O10 1.91 Å, 5.1
- 5: C2-C3-C4-C5 178°; C3-C4-C5-O6 63°; C4-C5-O6-H16 -81°; C4-C5-O7-H17 -161°; C4-C5-C8-C9 -179°; hydrogen bond O7-H···O10 1.92 Å, 7.4

## C[C@@H](N)C(=O)NCC1CC1

- 1: C1-C2-N3-H15 -42°; C1-C2-C4-O5 74°; C2-C4-N6-C7 173°; C4-N6-C7-C8 -91°; N6-C7-C8-C9 80°, 0.0
- 2: C1-C2-N3-H15 -41°; C1-C2-C4-O5 76°; C2-C4-N6-C7 -179°; C4-N6-C7-C8 99°; N6-C7-C8-C9 152°, 2.2
- 3: C1-C2-N3-H15 43°; C1-C2-C4-O5 38°; C2-C4-N6-C7 -175°; C4-N6-C7-C8 90°; N6-C7-C8-C9 -151°, 2.2
- 4: C1-C2-N3-H15 -41°; C1-C2-C4-O5 77°; C2-C4-N6-C7 176°; C4-N6-C7-C8 101°; N6-C7-C8-C9 34°, 3.6
- 5: C1-C2-N3-H15 40°; C1-C2-C4-O5 41°; C2-C4-N6-C7 -174°; C4-N6-C7-C8 112°; N6-C7-C8-C9 151°, 3.7